Electron affinities of radicals (computed, gas phase, 298.15 K, machine-learned potential, ±2 kJ/mol)

| radical | anion | electron affinity (kJ/mol) |
| --- | --- | --- |
| COc1ccncc1C[NH] | COc1ccncc1C[NH-] | 117 |
| [NH]Cc1ccnc(B(O)O)c1 | [NH-]Cc1ccnc(B(O)O)c1 | 132 |
| CO[C](N)C(=O)NCC(N)=O | CO[C-](N)C(=O)NCC(N)=O | 143 |
| COC(N)C(=O)N[CH]C(N)=O | COC(N)C(=O)N[CH-]C(N)=O | 165 |
| [CH2]C(=O)c1cccc(CCCl)c1 | [CH2-]C(=O)c1cccc(CCCl)c1 | 216 |
| COC([NH])C(=O)NCC(N)=O | COC([NH-])C(=O)NCC(N)=O | 237 |
| NCc1ccnc(B([O])O)c1 | NCc1ccnc(B([O-])O)c1 | 314 |
| COC(N)C(=O)NCC([NH])=O | COC(N)C(=O)NCC([NH-])=O | 315 |
| COC(N)C(=O)[N]CC(N)=O | COC(N)C(=O)[N-]CC(N)=O | 343 |